Computed conformers of CC#Cc1ccc(NC(C)=O)[nH]1 (isolated molecules, atoms numbered as in the SMILES, hydrogens last, ±0.4 kJ/mol):

| conformer | shape | ΔE (kJ/mol) |
| --- | --- | --- |
| 1 | C6-C7-N8-C9 179°; C7-N8-C9-C10 -178°; hydrogen bond N12-H···O11 2.03 Å | 0.00 |
| 2 | C6-C7-N8-C9 90°; C7-N8-C9-C10 7° | 15.97 |
| 3 | C6-C7-N8-C9 -2°; C7-N8-C9-C10 -177° | 24.22 |
| 4 | C6-C7-N8-C9 -1°; C7-N8-C9-C10 0° | 29.50 |